Distorted molecules: computed positions (Å) and forces (meV/Å, ±9); atoms in the order of the SMILES, hydrogens last

**COC/C(CC(F)(F)F)=N\O**

Energy above the relaxed shape: 2923 meV

atom x y z Fx Fy Fz
C1 -2.416 1.231 0.462 -1903 -3864 -1858
O2 -1.429 0.132 0.018 -3575 3830 687
C3 -0.469 0.203 0.970 5038 1008 -3373
C4 0.587 -0.687 0.437 3786 -2720 -4586
C5 0.704 -0.903 -1.260 -2884 -7266 7246
C6 1.247 0.106 -1.930 5165 7391 -1524
F7 2.614 0.300 -1.582 -1482 -499 -232
F8 1.263 -0.070 -3.209 -283 -156 -1973
F9 0.733 1.373 -1.693 -147 -1385 -143
N10 1.551 -1.357 1.037 -2307 1379 -3625
O11 1.346 -1.096 2.300 -561 810 4433
H12 -2.837 1.023 1.460 391 -234 -419
H13 -3.238 1.184 -0.303 726 -95 875
H14 -2.054 2.193 0.435 1659 1935 -126
H15 -0.727 -0.198 1.831 -1570 -1174 4516
H16 0.175 1.161 1.067 -1752 -624 89
H17 1.304 -1.906 -1.437 -1173 2239 417
H18 -0.343 -1.075 -1.470 -9 53 -758
H19 2.025 -1.486 2.819 883 -628 352

**C/C=C\N(C)CC(F)(F)F**

Energy above the relaxed shape: 4089 meV

atom x y z Fx Fy Fz
C1 -2.086 0.601 -1.144 -5 -3104 -10309
C2 -1.964 1.059 0.077 10069 -280 7039
C3 -0.663 0.973 0.808 -4996 1607 464
N4 0.612 0.405 0.390 -5362 899 53
C5 1.540 0.792 1.317 5587 -4436 3492
C6 0.419 -1.023 0.292 -561 -541 -4535
C7 1.242 -1.497 -0.910 2413 1112 -3375
F8 1.152 -0.712 -2.057 -2598 -800 571
F9 1.066 -2.804 -1.389 346 2256 1794
F10 2.546 -1.174 -0.737 649 -2101 1754
H11 -2.523 -0.432 -1.302 -90 1058 282
H12 -1.156 0.534 -1.780 -82 -294 1303
H13 -2.549 1.306 -1.866 -901 -426 641
H14 -2.693 1.515 0.532 -3733 2311 2820
H15 -0.732 1.383 1.937 513 -898 -2670
H16 1.509 0.138 2.436 -303 1617 -2776
H17 2.512 0.404 0.863 -744 531 1019
H18 1.809 1.760 1.634 -998 1594 -444
H19 0.645 -1.614 1.101 838 -1044 2255
H20 -0.572 -1.359 -0.067 -40 939 621